Bonds broken and formed, computed (isolated molecules, 298.15 K, bond dissociation enthalpies in kJ/mol, ±2 kJ/mol)

OCc1noc(F)n1 + N → NF + OCc1ncon1: ΔH 206 kJ/mol
  broken: F-C in OCc1noc(F)n1 547, N-H in N 449
  formed: F-N in NF 292, C-H in OCc1ncon1 498